**Calculated electron affinities of radicals (gas phase, 298.15 K, machine-learned potential, ±0.6 kcal/mol)**

radical: anion, electron affinity (kcal/mol)
- COC(=O)c1cccc([NH])c1SC: COC(=O)c1cccc([NH-])c1SC, 49.3